Effects of one substituent, computed (gas phase, 298.15 K, machine-learned potential, ±2 kJ/mol):

**Bond dissociation enthalpy**

| substituent | molecule | product | bond dissociation enthalpy (kJ/mol) |
| --- | --- | --- | --- |
| fluoro | O=P(O)(O)OC(F)CO | [O]P(=O)(O)OC(F)CO + [H] | 496 |
| vinyl | C=CC(CO)OP(=O)(O)O | C=CC(CO)OP([O])(=O)O + [H] | 483 |
| bromo | O=P(O)(O)OC(Br)CO | [O]P(=O)(O)OC(Br)CO + [H] | 498 |
| trifluoromethoxy | O=P(O)(O)OC(CO)OC(F)(F)F | [O]P(=O)(O)OC(CO)OC(F)(F)F + [H] | 491 |
| fluoromethyl | O=P(O)(O)OC(CO)CF | [O]P(=O)(O)OC(CO)CF + [H] | 484 |
| cyanomethyl | N#CCC(CO)OP(=O)(O)O | N#CCC(CO)OP([O])(=O)O + [H] | 488 |
| isopropyl | CC(C)C(CO)OP(=O)(O)O | CC(C)C(CO)OP([O])(=O)O + [H] | 493 |
| amino | NC(CO)OP(=O)(O)O | NC(CO)OP([O])(=O)O + [H] | 491 |
| 4-(trifluoromethyl)phenyl | O=P(O)(O)OC(CO)c1ccc(C(F)(F)F)cc1 | [O]P(=O)(O)OC(CO)c1ccc(C(F)(F)F)cc1 + [H] | 493 |
| hydroxy | O=P(O)(O)OC(O)CO | [O]P(=O)(O)OC(O)CO + [H] | 490 |
| nitro | O=[N+]([O-])C(CO)OP(=O)(O)O | [O]P(=O)(O)OC(CO)[N+](=O)[O-] + [H] | 498 |
| isopropenyl | C=C(C)C(CO)OP(=O)(O)O | C=C(C)C(CO)OP([O])(=O)O + [H] | 486 |
| ethyl | CCC(CO)OP(=O)(O)O | CCC(CO)OP([O])(=O)O + [H] | 494 |
| acetyl | CC(=O)C(CO)OP(=O)(O)O | CC(=O)C(CO)OP([O])(=O)O + [H] | 492 |
| 2-furyl | O=P(O)(O)OC(CO)c1ccco1 | [O]P(=O)(O)OC(CO)c1ccco1 + [H] | 493 |
| acetoxy | CC(=O)OC(CO)OP(=O)(O)O | CC(=O)OC(CO)OP([O])(=O)O + [H] | 485 |
| aminomethyl | NCC(CO)OP(=O)(O)O | NCC(CO)OP([O])(=O)O + [H] | 479 |
| benzyl | O=P(O)(O)OC(CO)Cc1ccccc1 | [O]P(=O)(O)OC(CO)Cc1ccccc1 + [H] | 491 |
| 4-nitrophenyl | O=[N+]([O-])c1ccc(C(CO)OP(=O)(O)O)cc1 | [O]P(=O)(O)OC(CO)c1ccc([N+](=O)[O-])cc1 + [H] | 495 |
| carboxy | O=C(O)C(CO)OP(=O)(O)O | [O]P(=O)(O)OC(CO)C(=O)O + [H] | 505 |
| propargyl | C#CCC(CO)OP(=O)(O)O | C#CCC(CO)OP([O])(=O)O + [H] | 485 |
| 2-oxopropyl | CC(=O)CC(CO)OP(=O)(O)O | CC(=O)CC(CO)OP([O])(=O)O + [H] | 484 |
| methylsulfonyl | CS(=O)(=O)C(CO)OP(=O)(O)O | CS(=O)(=O)C(CO)OP([O])(=O)O + [H] | 491 |
| methoxycarbonyl | COC(=O)C(CO)OP(=O)(O)O | COC(=O)C(CO)OP([O])(=O)O + [H] | 493 |
| silyl | O=P(O)(O)OC([SiH3])CO | [O]P(=O)(O)OC([SiH3])CO + [H] | 489 |
| chloromethyl | O=P(O)(O)OC(CO)CCl | [O]P(=O)(O)OC(CO)CCl + [H] | 488 |
| methyl | CC(CO)OP(=O)(O)O | CC(CO)OP([O])(=O)O + [H] | 492 |
| 4-cyanophenyl | N#Cc1ccc(C(CO)OP(=O)(O)O)cc1 | N#Cc1ccc(C(CO)OP([O])(=O)O)cc1 + [H] | 490 |
| dimethylphosphino | CP(C)C(CO)OP(=O)(O)O | CP(C)C(CO)OP([O])(=O)O + [H] | 500 |
| 4-methylphenyl | Cc1ccc(C(CO)OP(=O)(O)O)cc1 | Cc1ccc(C(CO)OP([O])(=O)O)cc1 + [H] | 491 |
| H | O=P(O)(O)OCCO | [O]P(=O)(O)OCCO + [H] | 494 |
| 4-methoxyphenyl | COc1ccc(C(CO)OP(=O)(O)O)cc1 | COc1ccc(C(CO)OP([O])(=O)O)cc1 + [H] | 495 |
| trimethylsilyl | C[Si](C)(C)C(CO)OP(=O)(O)O | C[Si](C)(C)C(CO)OP([O])(=O)O + [H] | 488 |
| hydroxymethyl | O=P(O)(O)OC(CO)CO | [O]P(=O)(O)OC(CO)CO + [H] | 496 |
| formyl | O=CC(CO)OP(=O)(O)O | [O]P(=O)(O)OC(C=O)CO + [H] | 494 |
| 4-fluorophenyl | O=P(O)(O)OC(CO)c1ccc(F)cc1 | [O]P(=O)(O)OC(CO)c1ccc(F)cc1 + [H] | 496 |
| phenoxy | O=P(O)(O)OC(CO)Oc1ccccc1 | [O]P(=O)(O)OC(CO)Oc1ccccc1 + [H] | 488 |
| dimethylamino | CN(C)C(CO)OP(=O)(O)O | CN(C)C(CO)OP([O])(=O)O + [H] | 490 |
| cyano | N#CC(CO)OP(=O)(O)O | N#CC(CO)OP([O])(=O)O + [H] | 491 |
| acetamido | CC(=O)NC(CO)OP(=O)(O)O | CC(=O)NC(CO)OP([O])(=O)O + [H] | 496 |

**Deprotonation enthalpy**

| substituent | molecule | product | deprotonation enthalpy (kJ/mol) |
| --- | --- | --- | --- |
| chloro | O=C(O)c1cccc2cc(Cl)[nH]c12 | O=C(O)c1cccc2cc(Cl)[n-]c12 | 1364 |
| amino | Nc1cc2cccc(C(=O)O)c2[nH]1 | Nc1cc2cccc(C(=O)O)c2[n-]1 | 1390 |
| tert-butyl | CC(C)(C)c1cc2cccc(C(=O)O)c2[nH]1 | CC(C)(C)c1cc2cccc(C(=O)O)c2[n-]1 | 1394 |
| hydroxymethyl | O=C(O)c1cccc2cc(CO)[nH]c12 | O=C(O)c1cccc2cc(CO)[n-]c12 | 1379 |
| dimethylamino | CN(C)c1cc2cccc(C(=O)O)c2[nH]1 | CN(C)c1cc2cccc(C(=O)O)c2[n-]1 | 1390 |
| nitro | O=C(O)c1cccc2cc([N+](=O)[O-])[nH]c12 | O=C(O)c1cccc2cc([N+](=O)[O-])[n-]c12 | 1397 |
| methyl | Cc1cc2cccc(C(=O)O)c2[nH]1 | Cc1cc2cccc(C(=O)O)c2[n-]1 | 1400 |
| ethynyl | C#Cc1cc2cccc(C(=O)O)c2[nH]1 | C#Cc1cc2cccc(C(=O)O)c2[n-]1 | 1379 |
| trifluoromethyl | O=C(O)c1cccc2cc(C(F)(F)F)[nH]c12 | O=C(O)c1cccc2cc(C(F)(F)F)[n-]c12 | 1359 |
| bromo | O=C(O)c1cccc2cc(Br)[nH]c12 | O=C(O)c1cccc2cc(Br)[n-]c12 | 1363 |
| carboxy | O=C(O)c1cc2cccc(C(=O)O)c2[nH]1 | O=C(O)c1cc2cccc(C(=O)O)c2[n-]1 | 1376 |
| vinyl | C=Cc1cc2cccc(C(=O)O)c2[nH]1 | C=Cc1cc2cccc(C(=O)O)c2[n-]1 | 1389 |
| H | O=C(O)c1cccc2cc[nH]c12 | O=C(O)c1cccc2cc[n-]c12 | 1398 |
| acetoxy | CC(=O)Oc1cc2cccc(C(=O)O)c2[nH]1 | CC(=O)Oc1cc2cccc(C(=O)O)c2[n-]1 | 1375 |
| methoxy | COc1cc2cccc(C(=O)O)c2[nH]1 | COc1cc2cccc(C(=O)O)c2[n-]1 | 1390 |
| cyclopropyl | O=C(O)c1cccc2cc(C3CC3)[nH]c12 | O=C(O)c1cccc2cc(C3CC3)[n-]c12 | 1397 |
| isopropyl | CC(C)c1cc2cccc(C(=O)O)c2[nH]1 | CC(C)c1cc2cccc(C(=O)O)c2[n-]1 | 1395 |
| fluoro | O=C(O)c1cccc2cc(F)[nH]c12 | O=C(O)c1cccc2cc(F)[n-]c12 | 1361 |
| cyano | N#Cc1cc2cccc(C(=O)O)c2[nH]1 | N#Cc1cc2cccc(C(=O)O)c2[n-]1 | 1402 |
| ethyl | CCc1cc2cccc(C(=O)O)c2[nH]1 | CCc1cc2cccc(C(=O)O)c2[n-]1 | 1397 |
| methoxycarbonyl | COC(=O)c1cc2cccc(C(=O)O)c2[nH]1 | COC(=O)c1cc2cccc(C(=O)O)c2[n-]1 | 1379 |
| hydroxy | O=C(O)c1cccc2cc(O)[nH]c12 | O=C(O)c1cccc2cc(O)[n-]c12 | 1386 |
| mercapto | O=C(O)c1cccc2cc(S)[nH]c12 | O=C(O)c1cccc2cc(S)[n-]c12 | 1380 |
| phenyl | O=C(O)c1cccc2cc(-c3ccccc3)[nH]c12 | O=C(O)c1cccc2cc(-c3ccccc3)[n-]c12 | 1379 |
| aminomethyl | NCc1cc2cccc(C(=O)O)c2[nH]1 | NCc1cc2cccc(C(=O)O)c2[n-]1 | 1389 |
| formyl | O=Cc1cc2cccc(C(=O)O)c2[nH]1 | O=Cc1cc2cccc(C(=O)O)c2[n-]1 | 1374 |
| methylthio | CSc1cc2cccc(C(=O)O)c2[nH]1 | CSc1cc2cccc(C(=O)O)c2[n-]1 | 1382 |
| acetamido | CC(=O)Nc1cc2cccc(C(=O)O)c2[nH]1 | CC(=O)Nc1cc2cccc(C(=O)O)c2[n-]1 | 1425 |
| acetyl | CC(=O)c1cc2cccc(C(=O)O)c2[nH]1 | CC(=O)c1cc2cccc(C(=O)O)c2[n-]1 | 1385 |
| methylsulfonyl | CS(=O)(=O)c1cc2cccc(C(=O)O)c2[nH]1 | CS(=O)(=O)c1cc2cccc(C(=O)O)c2[n-]1 | 1342 |

**Proton affinity**

| substituent | molecule | product | proton affinity (kJ/mol) |
| --- | --- | --- | --- |
| cyclobutyl | O=CC(CCF)C1CCC1 | [OH+]=CC(CCF)C1CCC1 | 836 |
| propynyl | CC#CC(C=O)CCF | CC#CC(C=[OH+])CCF | 826 |
| mercapto | O=CC(S)CCF | [OH+]=CC(S)CCF | 815 |
| cyano | N#CC(C=O)CCF | N#CC(C=[OH+])CCF | 747 |
| dimethylphosphino | CP(C)C(C=O)CCF | CP(C)C(C=[OH+])CCF | 846 |
| methyl | CC(C=O)CCF | CC(C=[OH+])CCF | 811 |
| H | O=CCCCF | [OH+]=CCCCF | 815 |